# Conformers (calculated, gas phase, atoms numbered as in the SMILES, hydrogens last, machine-learned potential, ±0.4 kJ/mol)

## N=C(Cc1ccc([N+](=O)[O-])cc1)OC[C@H]1CO1

{"conformer": "1", "shape": "N1-C2-C3-C4 0°; C2-C3-C4-C5 -89°; C6-C7-N8-O9 180°; N1-C2-O13-C14 0°; C2-O13-C14-C15 -85°", "relative_energy_kj_per_mol": 0.00}
{"conformer": "2", "shape": "N1-C2-C3-C4 -97°; C2-C3-C4-C5 117°; C6-C7-N8-O9 -1°; N1-C2-O13-C14 6°; C2-O13-C14-C15 176°", "relative_energy_kj_per_mol": 0.56}
{"conformer": "3", "shape": "N1-C2-C3-C4 115°; C2-C3-C4-C5 -87°; C6-C7-N8-O9 179°; N1-C2-O13-C14 -2°; C2-O13-C14-C15 -177°", "relative_energy_kj_per_mol": 3.74}
{"conformer": "4", "shape": "N1-C2-C3-C4 25°; C2-C3-C4-C5 -123°; C6-C7-N8-O9 -1°; N1-C2-O13-C14 -15°; C2-O13-C14-C15 -89°", "relative_energy_kj_per_mol": 3.97}
{"conformer": "5", "shape": "N1-C2-C3-C4 115°; C2-C3-C4-C5 -55°; C6-C7-N8-O9 0°; N1-C2-O13-C14 -3°; C2-O13-C14-C15 80°", "relative_energy_kj_per_mol": 5.05}

## O=[N+]([O-])c1ccc([C@H]2O[C@H]2B(O)O)cc1

{"conformer": "1", "shape": "O1-N2-C4-C5 180°; C6-C7-C8-O9 19°; O9-C10-B11-O12 2°; C10-B11-O12-H20 -2°; C10-B11-O13-H21 -180°", "relative_energy_kj_per_mol": 0.00}
{"conformer": "2", "shape": "O1-N2-C4-C5 -178°; C6-C7-C8-O9 23°; O9-C10-B11-O12 -179°; C10-B11-O12-H20 -180°; C10-B11-O13-H21 -1°", "relative_energy_kj_per_mol": 0.03}
{"conformer": "3", "shape": "O1-N2-C4-C5 178°; C6-C7-C8-O9 14°; O9-C10-B11-O12 179°; C10-B11-O12-H20 180°; C10-B11-O13-H21 -1°", "relative_energy_kj_per_mol": 0.12}
{"conformer": "4", "shape": "O1-N2-C4-C5 1°; C6-C7-C8-O9 14°; O9-C10-B11-O12 -1°; C10-B11-O12-H20 -1°; C10-B11-O13-H21 -1°", "relative_energy_kj_per_mol": 12.15}

## O=[N+]([O-])c1ccc([C@H]2O[C@@H]2B(O)O)cc1

{"conformer": "1", "shape": "O1-N2-C4-C5 1°; C6-C7-C8-O9 163°; O9-C10-B11-O12 175°; C10-B11-O12-H20 180°; C10-B11-O13-H21 6°; hydrogen bond O13-H···O9 2.28 Å", "relative_energy_kj_per_mol": 0.00}
{"conformer": "2", "shape": "O1-N2-C4-C5 -1°; C6-C7-C8-O9 -16°; O9-C10-B11-O12 -32°; C10-B11-O12-H20 -179°; C10-B11-O13-H21 -3°", "relative_energy_kj_per_mol": 14.58}
{"conformer": "3", "shape": "O1-N2-C4-C5 180°; C6-C7-C8-O9 165°; O9-C10-B11-O12 -32°; C10-B11-O12-H20 179°; C10-B11-O13-H21 178°", "relative_energy_kj_per_mol": 22.36}